**Deprotonation enthalpies, calculated (gas phase, 298.15 K, from a machine-learned potential, ±0.5 kcal/mol)**

CCn1nnc(O)n1

| ion formed | atom | deprotonation enthalpy (kcal/mol) |
| --- | --- | --- |
| CCn1nnc([O-])n1 | O | 341.3 |

CC(=O)C=CC(O)CN

| ion formed | atom | deprotonation enthalpy (kcal/mol) |
| --- | --- | --- |
| [CH2-]C(=O)C=CC(O)CN | C | 349.5 |
| CC(=O)C=CC([O-])CN | O | 359.2 |
| CC(=O)C=CC(O)C[NH-] | N | 371.1 |

CC(=O)c1ncon1

| ion formed | atom | deprotonation enthalpy (kcal/mol) |
| --- | --- | --- |
| [CH2-]C(=O)c1ncon1 | C | 355.7 |

O=CCN=CCO

| ion formed | atom | deprotonation enthalpy (kcal/mol) |
| --- | --- | --- |
| O=C[CH-]N=CCO | C | 344.0 |
| O=CCN=CC[O-] | O | 363.1 |

C#Cc1nn[nH]n1

| ion formed | atom | deprotonation enthalpy (kcal/mol) |
| --- | --- | --- |
| C#Cc1nn[n-]n1 | N | 324.2 |
| [C-]#Cc1nn[nH]n1 | C | 363.7 |

NC1CCC(CO)C1

| ion formed | atom | deprotonation enthalpy (kcal/mol) |
| --- | --- | --- |
| NC1CCC(C[O-])C1 | O | 368.9 |

C1CC(C2CO2)=NN1

| ion formed | atom | deprotonation enthalpy (kcal/mol) |
| --- | --- | --- |
| C1CC(C2CO2)=N[N-]1 | N | 365.8 |

C#CC1CNC1=O

| ion formed | atom | deprotonation enthalpy (kcal/mol) |
| --- | --- | --- |
| C#CC1C[N-]C1=O | N | 352.3 |
| C#C[C-]1CNC1=O | C | 356.6 |
| [C-]#CC1CNC1=O | C | 373.2 |

C=CCCC(C)[N+](=O)[O-]

| ion formed | atom | deprotonation enthalpy (kcal/mol) |
| --- | --- | --- |
| C=CCC[C-](C)[N+](=O)[O-] | C | 354.9 |

C=Cc1ccc(O)cc1

| ion formed | atom | deprotonation enthalpy (kcal/mol) |
| --- | --- | --- |
| C=Cc1ccc([O-])cc1 | O | 343.3 |